Electron affinities of radicals, calculated (isolated molecules, 298.15 K, machine-learned potential, ±0.7 kcal/mol)

radical: anion, electron affinity (kcal/mol)
C=C([CH]C(=O)C1CC1(C#N)[N+](=O)[O-])n1cnnn1: C=C([CH-]C(=O)C1CC1(C#N)[N+](=O)[O-])n1cnnn1, 78.0
C=C(CC(=O)[C]1CC1(C#N)[N+](=O)[O-])n1cnnn1: C=C(CC(=O)[C-]1CC1(C#N)[N+](=O)[O-])n1cnnn1, 85.7